Calculated reaction enthalpies from bond strengths (isolated molecules, 298.15 K, bond dissociation enthalpies in kJ/mol, from a machine-learned potential, ±2 kJ/mol):

ONC1CCNS1 + chlorine, ClCl → hydrogen chloride, Cl + ONC1(Cl)CCNS1
Broken: H-C in ONC1CCNS1 386.4, Cl-Cl in chlorine, ClCl 242.0
Formed: H-Cl in hydrogen chloride, Cl 431.1, C-Cl in ONC1(Cl)CCNS1 322.2
ΔH = 628.4 - 753.3 = -124.9 kJ/mol